# Calculated conformers (isolated molecules, atoms numbered as in the SMILES, hydrogens last, machine-learned potential, ±0.004 eV)

## C=C(C)/C=C\[C@H]1C[C@@H]1[SiH3]

conformer	shape	ΔE (eV)
1	C1-C2-C4-C5 -179°; C4-C5-C6-C7 152°	0.000
2	C1-C2-C4-C5 44°; C4-C5-C6-C7 160°	0.003
3	C1-C2-C4-C5 -46°; C4-C5-C6-C7 140°	0.012
4	C1-C2-C4-C5 -41°; C4-C5-C6-C7 -120°	0.094

## CP(C)CSSCc1ccccc1

conformer	shape	ΔE (eV)
1	C1-P2-C4-S5 49°; P2-C4-S5-S6 178°; C4-S5-S6-C7 -90°; S5-S6-C7-C8 59°; S6-C7-C8-C9 -103°	0.000
2	C1-P2-C4-S5 -49°; P2-C4-S5-S6 92°; C4-S5-S6-C7 90°; S5-S6-C7-C8 -60°; S6-C7-C8-C9 -77°	0.028
3	C1-P2-C4-S5 -178°; P2-C4-S5-S6 -177°; C4-S5-S6-C7 -90°; S5-S6-C7-C8 59°; S6-C7-C8-C9 -104°	0.028
4	C1-P2-C4-S5 -46°; P2-C4-S5-S6 -169°; C4-S5-S6-C7 83°; S5-S6-C7-C8 57°; S6-C7-C8-C9 75°	0.093
5	C1-P2-C4-S5 -47°; P2-C4-S5-S6 -172°; C4-S5-S6-C7 81°; S5-S6-C7-C8 58°; S6-C7-C8-C9 -102°	0.093

## O=C(Nc1ccncc1)c1nn[nH]c1/C=C/c1ccccc1

conformer	shape	ΔE (eV)
1	O1-C2-N3-C4 -2°; C2-N3-C4-C5 -178°; O1-C2-C10-N11 -179°; N13-C14-C15-C16 -2°; C15-C16-C17-C18 178°; hydrogen bond N3-H···N11 2.20 Å	0.000
2	O1-C2-N3-C4 1°; C2-N3-C4-C5 3°; O1-C2-C10-N11 180°; N13-C14-C15-C16 7°; C15-C16-C17-C18 8°; hydrogen bond N3-H···N11 2.20 Å	0.003
3	O1-C2-N3-C4 1°; C2-N3-C4-C5 -3°; O1-C2-C10-N11 -180°; N13-C14-C15-C16 179°; C15-C16-C17-C18 -8°; hydrogen bond N3-H···N11 2.12 Å	0.035

## O=C(Nc1ccncc1)c1nn[nH]c1/C=C\c1ccccc1

conformer	shape	ΔE (eV)
1	O1-C2-N3-C4 1°; C2-N3-C4-C5 -179°; O1-C2-C10-N11 180°; N13-C14-C15-C16 7°; C15-C16-C17-C18 -122°; hydrogen bond N3-H···N11 2.19 Å	0.000
2	O1-C2-N3-C4 -1°; C2-N3-C4-C5 180°; O1-C2-C10-N11 179°; N13-C14-C15-C16 -5°; C15-C16-C17-C18 117°; hydrogen bond N3-H···N11 2.18 Å	0.001
3	O1-C2-N3-C4 -2°; C2-N3-C4-C5 179°; O1-C2-C10-N11 -168°; N13-C14-C15-C16 -134°; C15-C16-C17-C18 -140°; hydrogen bond N3-H···N11 2.20 Å	0.149

## CC(=O)c1c(B(O)O)ccc2cccc(C(=O)c3ccccc3)c12

conformer	shape	ΔE (eV)
1	C1-C2-C4-C5 -72°; C4-C5-B6-O7 -33°; C5-B6-O7-H28 -2°; C5-B6-O8-H29 176°; C14-C15-C16-O17 117°	0.000
2	C1-C2-C4-C5 -131°; C4-C5-B6-O7 -109°; C5-B6-O7-H28 17°; C5-B6-O8-H29 180°; C14-C15-C16-O17 -133°	0.109
3	C1-C2-C4-C5 -135°; C4-C5-B6-O7 -105°; C5-B6-O7-H28 17°; C5-B6-O8-H29 -7°; C14-C15-C16-O17 -134°	0.229
4	C1-C2-C4-C5 -131°; C4-C5-B6-O7 -115°; C5-B6-O7-H28 -177°; C5-B6-O8-H29 -177°; C14-C15-C16-O17 -133°	0.255
5	C1-C2-C4-C5 53°; C4-C5-B6-O7 41°; C5-B6-O7-H28 179°; C5-B6-O8-H29 -175°; C14-C15-C16-O17 50°	0.290